Effects of one substituent (computed, isolated molecules, 298.15 K, machine-learned potential, ±2 kJ/mol):

Bond dissociation enthalpy:

substituent: molecule | product | bond dissociation enthalpy (kJ/mol)
H: ClCCc1ccccc1 | [CH2]Cl + [CH2]c1ccccc1 | 321
chloromethyl: ClCC(Cl)Cc1ccccc1 | Cl[CH]CCl + [CH2]c1ccccc1 | 321
fluoro: FC(Cl)Cc1ccccc1 | F[CH]Cl + [CH2]c1ccccc1 | 335
isopropyl: CC(C)C(Cl)Cc1ccccc1 | CC(C)[CH]Cl + [CH2]c1ccccc1 | 319
ethyl: CCC(Cl)Cc1ccccc1 | CC[CH]Cl + [CH2]c1ccccc1 | 321
2-thienyl: ClC(Cc1ccccc1)c1cccs1 | Cl[CH]c1cccs1 + [CH2]c1ccccc1 | 267
bromo: ClC(Br)Cc1ccccc1 | Cl[CH]Br + [CH2]c1ccccc1 | 319

amino: NC(N)C(=O)OCC(=O)O | NC(N)[C]=O + [O]CC(=O)O | 419
acetoxy: CC(=O)OC(N)C(=O)OCC(=O)O | CC(=O)OC(N)[C]=O + [O]CC(=O)O | 423
hydroxymethyl: NC(CO)C(=O)OCC(=O)O | NC([C]=O)CO + [O]CC(=O)O | 424
bromo: NC(Br)C(=O)OCC(=O)O | NC(Br)[C]=O + [O]CC(=O)O | 427
nitro: NC(C(=O)OCC(=O)O)[N+](=O)[O-] | NC([C]=O)[N+](=O)[O-] + [O]CC(=O)O | 424
cyano: N#CC(N)C(=O)OCC(=O)O | N#CC(N)[C]=O + [O]CC(=O)O | 426
hydroxy: NC(O)C(=O)OCC(=O)O | NC(O)[C]=O + [O]CC(=O)O | 426
formyl: NC(C=O)C(=O)OCC(=O)O | NC([C]=O)C=O + [O]CC(=O)O | 426
isopropyl: CC(C)C(N)C(=O)OCC(=O)O | CC(C)C(N)[C]=O + [O]CC(=O)O | 423
acetyl: CC(=O)C(N)C(=O)OCC(=O)O | CC(=O)C(N)[C]=O + [O]CC(=O)O | 429
ethyl: CCC(N)C(=O)OCC(=O)O | CCC(N)[C]=O + [O]CC(=O)O | 417
methylsulfonyl: CS(=O)(=O)C(N)C(=O)OCC(=O)O | CS(=O)(=O)C(N)[C]=O + [O]CC(=O)O | 432

Proton affinity:

substituent: molecule | product | proton affinity (kJ/mol)
tert-butyl: CC(C)(C)COC(=O)CBr | CC(C)(C)C[OH+]C(=O)CBr | 764
formyl: O=CCOC(=O)CBr | O=CC[OH+]C(=O)CBr | 748
methyl: CCOC(=O)CBr | CC[OH+]C(=O)CBr | 748
vinyl: C=CCOC(=O)CBr | C=CC[OH+]C(=O)CBr | 754
hydroxymethyl: O=C(CBr)OCCO | O=C(CBr)[OH+]CCO | 768
bromo: O=C(CBr)OCBr | O=C(CBr)[OH+]CBr | 714
isopropyl: CC(C)COC(=O)CBr | CC(C)C[OH+]C(=O)CBr | 758
ethyl: CCCOC(=O)CBr | CCC[OH+]C(=O)CBr | 754
cyclopropyl: O=C(CBr)OCC1CC1 | O=C(CBr)[OH+]CC1CC1 | 765
methylthio: CSCOC(=O)CBr | CSC[OH+]C(=O)CBr | 756
carboxy: O=C(O)COC(=O)CBr | O=C(O)C[OH+]C(=O)CBr | 749
trifluoromethyl: O=C(CBr)OCC(F)(F)F | O=C(CBr)[OH+]CC(F)(F)F | 703